Reaction enthalpies from bond strengths (calculated, isolated molecules, 298.15 K, bond dissociation enthalpies in kcal/mol, from a machine-learned potential, ±0.6 kcal/mol)

O=[N+]([O-])C1CCC(Cc2ccccc2)CC1 + ClCl (chlorine) → O=[N+]([O-])C1CCC(Cc2ccccc2Cl)CC1 + Cl (hydrogen chloride); broken C-H in O=[N+]([O-])C1CCC(Cc2ccccc2)CC1 112.5, Cl-Cl in ClCl (chlorine) 57.8; formed C-Cl in O=[N+]([O-])C1CCC(Cc2ccccc2Cl)CC1 97.5, H-Cl in Cl (hydrogen chloride) 103.0; ΔH 170.3 - 200.5 = -30.2 kcal/mol

CN=C(C)CCCl + ClCl (chlorine) → ClCCCl + CN=C(C)Cl; broken C-C in CN=C(C)CCCl 86.8, Cl-Cl in ClCl (chlorine) 57.8; formed C-Cl in ClCCCl 83.6, C-Cl in CN=C(C)Cl 87.3; ΔH 144.6 - 170.9 = -26.3 kcal/mol

CN(C)C1CC1Cc1ccccc1 + ClCl (chlorine) → CN(C)C1CC1CCl + Clc1ccccc1 (chlorobenzene); broken C-C in CN(C)C1CC1Cc1ccccc1 100.5, Cl-Cl in ClCl (chlorine) 57.8; formed C-Cl in CN(C)C1CC1CCl 82.6, C-Cl in Clc1ccccc1 (chlorobenzene) 96.9; ΔH 158.3 - 179.5 = -21.2 kcal/mol

Cc1cccc(C(=O)NCS)c1 + O (water) → O=C(O)NCS + Cc1ccccc1 (toluene); broken C-C in Cc1cccc(C(=O)NCS)c1 102.6, O-H in O (water) 118.6; formed C-O in O=C(O)NCS 110.2, C-H in Cc1ccccc1 (toluene) 112.4; ΔH 221.2 - 222.6 = -1.4 kcal/mol

C#Cc1nc(CN)cs1 + CCl (chloromethane) → CCN (ethylamine) + C#Cc1nc(Cl)cs1; broken C-C in C#Cc1nc(CN)cs1 99.4, C-Cl in CCl (chloromethane) 83.6; formed C-C in CCN (ethylamine) 82.5, C-Cl in C#Cc1nc(Cl)cs1 96.6; ΔH 183.0 - 179.1 = 3.9 kcal/mol